**Bonds broken and formed (calculated, isolated molecules, 298.15 K, bond dissociation enthalpies in kJ/mol, ±2 kJ/mol)**

C(=CC1CCC1)c1ccccc1 + Cl → Clc1cccc(C=CC2CCC2)c1 + [H][H]: ΔH 60.6 kJ/mol
  broken: C-H in C(=CC1CCC1)c1ccccc1 470.4, Cl-H in Cl 431.1
  formed: C-Cl in Clc1cccc(C=CC2CCC2)c1 405.5, H-H in [H][H] 435.4